# Geometry of CC(C)N[C@H](C(=O)O)[S@](C)=O, C6H13NO3S, calculated (gas phase, Å, at the energy minimum)

24
C6H13NO3S
N -0.371 -0.066 -0.143
C -0.827 1.032 2.009
H 1.039 -0.067 -2.651
H 0.995 -1.117 1.114
H -2.999 -0.505 -0.204
H -1.490 1.042 2.873
H -0.777 -0.698 -0.836
H 0.185 0.847 2.371
O 3.145 0.302 0.511
C 1.858 -0.753 -2.444
C 0.945 -0.572 0.167
C -1.282 -0.024 1.017
H -1.276 -1.003 1.514
O 1.579 1.678 -0.300
H 0.625 1.528 -0.479
C -2.682 0.258 0.508
C 2.013 0.508 0.167
S 1.395 -1.857 -1.104
H 2.773 -0.222 -2.191
O 0.077 -2.424 -1.495
H 2.027 -1.402 -3.300
H -3.390 0.266 1.334
H -0.848 2.020 1.548
H -2.716 1.229 0.013

Rotational constants (GHz): 1.200, 0.785, 0.560